Electron affinities of radicals (calculated, gas phase, 298.15 K, machine-learned potential, ±0.5 kcal/mol)

radical: anion; electron affinity (kcal/mol)
[CH2]C(=O)ON=CP(C)C: [CH2-]C(=O)ON=CP(C)C; 46.3